# Proton affinities of CN(C)CNS(=O)(=O)CN, computed (gas phase, 298.15 K, machine-learned potential, ±0.5 kcal/mol)

ion formed: atom | proton affinity (kcal/mol)
C[NH+](C)CNS(=O)(=O)CN: N | 231.5